Calculated bonds broken and formed (gas phase, 298.15 K, bond dissociation enthalpies in kcal/mol, from a machine-learned potential, ±0.5 kcal/mol):

NC(CC=O)CC1CC1 + S → O=CCS + NCCC1CC1; broken C-C in NC(CC=O)CC1CC1 76.6, S-H in S 90.9; formed C-S in O=CCS 67.1, C-H in NCCC1CC1 91.6; ΔH 167.5 - 158.7 = 8.8 kcal/mol

Clc1ccc(-c2cccs2)cc1 + N → Nc1ccc(Cl)cc1 + c1ccsc1; broken C-C in Clc1ccc(-c2cccs2)cc1 123.7, N-H in N 107.2; formed C-N in Nc1ccc(Cl)cc1 104.5, C-H in c1ccsc1 117.9; ΔH 230.9 - 222.4 = 8.5 kcal/mol

CC(C)C1CCNO1 + ClCl → CC(C)Cl + ClC1CCNO1; broken C-C in CC(C)C1CCNO1 85.5, Cl-Cl in ClCl 57.8; formed C-Cl in CC(C)Cl 85.3, C-Cl in ClC1CCNO1 85.0; ΔH 143.3 - 170.3 = -27.0 kcal/mol